# Geometry of ClC/C=C\C=C\Oc1ccccc1, C11H11ClO, calculated (gas phase, Å, at the energy minimum)

Rotational constants (GHz): 2.229, 0.196, 0.194

24
C11H11ClO
C -0.6754 -1.3520 -1.7389
H 2.3336 2.6117 2.4322
C -2.4012 0.3112 -2.0649
C 0.7763 0.6984 1.3624
O -0.8047 0.6478 -0.3735
H 2.7576 0.0531 4.1107
H -0.7364 -3.0237 -3.0728
H -2.8452 1.2484 -1.7633
C 1.4155 0.0837 2.5068
H 1.1127 -0.9338 2.7271
H -3.7841 -0.0736 -3.6477
H 2.8710 2.5482 4.1163
H -2.7345 -2.2232 -4.2926
Cl 4.5902 1.9891 2.6328
C -1.2855 -0.1566 -1.3798
H 1.0343 1.7034 1.0589
C 2.3405 0.6416 3.3044
H -0.4514 -0.9751 0.8737
C -2.3271 -1.6433 -3.4777
H 0.2145 -1.6880 -1.2270
C -1.2095 -2.0944 -2.7891
C 2.8697 2.0221 3.1664
C -0.1443 0.0402 0.6501
C -2.9165 -0.4349 -3.1145